Calculated electron affinities of radicals (gas phase, 298.15 K, machine-learned potential, ±2 kJ/mol)

radical                anion                   electron affinity (kJ/mol)
[N-]=[N+]=CCC([O])CCO  [N-]=[N+]=CCC([O-])CCO  289